## Reaction enthalpies from bond strengths (calculated, isolated molecules, 298.15 K, bond dissociation enthalpies in kJ/mol, ±1.9 kJ/mol)

CCCOCCC + Cl (hydrogen chloride) → CCCl (chloroethane) + CCCOC: ΔH 35.8 kJ/mol
  broken: C-C in CCCOCCC 360.7, Cl-H in Cl (hydrogen chloride) 431.1
  formed: C-Cl in CCCl (chloroethane) 354.2, C-H in CCCOC 401.8

CCCOCCCO + F (hydrogen fluoride) → CCF + COCCCO: ΔH 56.5 kJ/mol
  broken: C-C in CCCOCCCO 364.8, F-H in F (hydrogen fluoride) 570.3
  formed: C-F in CCF 473.2, C-H in COCCCO 405.4

CCCOCF + O (water) → OCF + CCCO (1-propanol): ΔH 21.1 kJ/mol
  broken: C-O in CCCOCF 393.8, O-H in O (water) 496.4
  formed: C-O in OCF 431.5, O-H in CCCO (1-propanol) 437.6